Relaxed molecules, calculated positions (pm). Atoms in the order of the SMILES, hydrogens last

{"atoms": ["F", "C", "F", "C", "O", "C", "O", "C", "F", "F", "F", "H", "H", "H"],
 "positions": [[44.9, -238.3, -136.9], [93.6, -111.7, -141.2], [159.6, -97.6, -258.5], [-22.2, -16.6, -138.6], [9.9, 117.8, -98.9], [-67.9, 39.6, -12.9], [-4.6, -6.1, 102.9], [-24.0, 71.6, 212.2], [-152.2, 73.8, 248.8], [12.9, 197.5, 191.3], [47.3, 21.3, 310.6], [163.4, -97.1, -59.4], [-90.5, -26.0, -222.2], [-170.0, 71.8, 2.6]]}

Bonds of each atom but hydrogen, with their lengths:
F1: C2 135.7
C2: F1 135.7, F3 135.3, C4 149.9, H12 108.5
F3: C2 135.3
C4: C2 149.9, O5 143.8, C6 145.1, H13 108.4
O5: C4 143.8, C6 139.9
C6: C4 145.1, O5 139.9, O7 139.7, H14 108.2
O7: C6 139.7, C8 135.5
C8: O7 135.5, F9 133.3, F10 132.9, F11 131.5
F9: C8 133.3
F10: C8 132.9
F11: C8 131.5

SMILES: FC(F)[C@@H]1O[C@@H]1OC(F)(F)F


{"atoms": ["O", "C", "N", "C", "O", "C", "C", "F", "F", "F", "C", "C", "C", "C", "N", "C", "C", "H", "H", "H", "H", "H", "H", "H"],
 "positions": [[-17.3, 69.7, -275.1], [-53.6, -15.3, -198.4], [-82.4, -146.5, -232.2], [-114.5, -228.3, -125.7], [-152.0, -342.0, -133.0], [-91.2, -146.1, 1.6], [35.4, -195.7, 69.3], [142.3, -178.6, -9.6], [26.7, -325.3, 97.8], [58.3, -131.1, 183.6], [-84.7, -0.2, -49.7], [0.2, 99.8, 24.1], [131.5, 128.0, -11.4], [202.6, 220.6, 63.9], [152.8, 285.3, 169.4], [26.4, 257.9, 202.3], [-53.1, 167.5, 133.3], [-81.6, -179.5, -327.5], [-172.8, -163.5, 71.4], [-187.6, 36.9, -48.0], [178.3, 80.5, -96.3], [304.9, 244.3, 37.7], [-13.3, 311.3, 287.6], [-155.2, 150.4, 164.9]]}

Bonds of each atom but hydrogen, with their lengths:
O1: C2 120.1
C2: O1 120.1, N3 138.5, C11 152.7
N3: C2 138.5, C4 138.1, H18 100.9
C4: N3 138.1, O5 119.9, C6 153.3
O5: C4 119.9
C6: C4 153.3, C7 151.9, C11 154.8, H19 108.8
C7: C6 151.9, F8 134.0, F9 133.0, F10 133.3
F8: C7 134.0
F9: C7 133.0
F10: C7 133.3
C11: C2 152.7, C6 154.8, C12 150.5, H20 109.4
C12: C11 150.5, C13 138.9, C17 139.1
C13: C12 138.9, C14 138.9, H21 108.0
C14: C13 138.9, N15 133.4, H22 108.2
N15: C14 133.4, C16 133.5
C16: N15 133.5, C17 138.8, H23 108.2
C17: C12 139.1, C16 138.8, H24 108.2

Double bonds: O1=C2, C4=O5
Aromatic bonds: C12:C13, C12:C17, C13:C14, C14:N15, N15:C16, C16:C17

SMILES: O=C1NC(=O)[C@@H](C(F)(F)F)[C@H]1c1ccncc1


{"atoms": ["C", "C", "C", "C", "C", "C", "N", "O", "C", "C", "O", "H", "H", "H", "H", "H", "H", "H", "H", "H", "H", "H", "H", "H"],
 "positions": [[167.8, -73.8, 355.3], [114.2, -47.1, 222.3], [71.7, -24.9, 111.6], [15.8, -0.6, -20.9], [-136.5, -3.9, -21.2], [-191.7, -141.8, 10.7], [-142.7, -239.0, -86.9], [61.1, 130.6, -62.4], [65.6, 150.8, -195.4], [115.1, 288.9, -226.4], [33.5, 68.2, -277.1], [87.9, -78.2, 429.1], [237.1, 4.7, 384.9], [221.1, -168.7, 356.9], [53.5, -74.1, -91.8], [-170.0, 26.8, -120.5], [-173.4, 68.7, 51.2], [-156.8, -172.8, 109.3], [-300.9, -135.2, 15.3], [-177.4, -331.5, -65.9], [-175.6, -215.2, -179.6], [120.4, 301.9, -333.9], [47.5, 362.3, -183.0], [213.0, 303.7, -181.5]]}

Bonds of each atom but hydrogen, with their lengths:
C1: C2 145.9, H12 108.9, H13 108.8, H14 108.9
C2: C1 145.9, C3 120.6
C3: C2 120.6, C4 145.8
C4: C3 145.8, C5 152.3, O8 144.9, H15 108.9
C5: C4 152.3, C6 151.9, H16 109.2, H17 109.0
C6: C5 151.9, N7 146.2, H18 109.1, H19 109.5
N7: C6 146.2, H20 101.0, H21 101.2
O8: C4 144.9, C9 134.6
C9: O8 134.6, C10 149.9, O11 120.5
C10: C9 149.9, H22 108.4, H23 108.8, H24 108.7
O11: C9 120.5

Double bond: C9=O11
Triple bond: C2#C3

SMILES: CC#C[C@@H](CCN)OC(C)=O


{"atoms": ["C", "S", "N", "C", "O", "N", "C", "C", "C", "C", "H", "H", "H", "H", "H", "H", "H", "H", "H", "H", "H", "H", "H", "H"],
 "positions": [[-282.4, 221.7, -38.3], [-137.1, 251.6, -140.8], [-12.9, 251.1, -28.9], [46.5, 138.5, 29.1], [124.3, 152.9, 121.8], [9.8, 20.1, -25.3], [73.1, -108.3, 7.7], [48.5, -142.2, 154.4], [5.8, -212.0, -81.1], [222.8, -103.8, -21.9], [-367.3, 216.2, -106.3], [-272.5, 127.3, 14.8], [-297.4, 303.4, 31.7], [8.9, 336.1, 20.4], [-43.6, 25.5, -110.6], [92.1, -239.4, 177.2], [-58.6, -146.6, 174.5], [93.3, -67.2, 219.0], [-101.4, -216.1, -61.4], [48.0, -310.4, -61.5], [21.4, -189.0, -186.6], [267.9, -200.5, 0.3], [271.2, -27.6, 38.8], [239.9, -81.2, -127.2]]}

Bonds of each atom but hydrogen, with their lengths:
C1: S2 180.3, H11 108.9, H12 108.8, H13 108.6
S2: C1 180.3, N3 167.2
N3: S2 167.2, C4 139.9, H14 100.7
C4: N3 139.9, O5 121.9, N6 135.4
O5: C4 121.9
N6: C4 135.4, C7 146.9, H15 100.8
C7: N6 146.9, C8 152.6, C9 152.2, C10 152.7
C8: C7 152.6, H16 108.9, H17 109.1, H18 108.7
C9: C7 152.2, H19 109.1, H20 108.8, H21 109.1
C10: C7 152.7, H22 109.0, H23 108.8, H24 109.0

Double bond: C4=O5

SMILES: CSNC(=O)NC(C)(C)C


{"atoms": ["C", "C", "C", "N", "S", "C", "N", "H", "H", "H", "H", "H", "H"],
 "positions": [[203.3, -77.2, -58.2], [137.5, 23.4, -1.0], [-10.6, 42.0, -9.8], [-78.6, -63.7, -74.6], [-62.3, 71.3, 171.1], [-226.0, 94.7, 139.1], [-338.3, 107.5, 111.9], [310.6, -85.0, -48.3], [152.3, -151.6, -117.6], [190.9, 98.5, 55.9], [-35.1, 136.3, -58.3], [-66.4, -151.7, -26.2], [-177.4, -44.7, -83.9]]}

Bonds of each atom but hydrogen, with their lengths:
C1: C2 133.1, H8 108.0, H9 108.0
C2: C1 133.1, C3 149.5, H10 108.3
C3: C2 149.5, N4 141.4, S5 190.4, H11 108.8
N4: C3 141.4, H12 101.2, H13 101.0
S5: C3 190.4, C6 168.4
C6: S5 168.4, N7 116.3
N7: C6 116.3

Double bond: C1=C2
Triple bond: C6#N7

SMILES: C=C[C@@H](N)SC#N


{"atoms": ["C", "Si", "C", "C", "C", "C", "O", "C", "N", "O", "O", "H", "H", "H", "H", "H", "H", "H", "H", "H", "H", "H", "H", "H"],
 "positions": [[55.3, -145.0, 103.3], [105.5, 19.8, 31.9], [250.7, 0.2, -83.1], [141.9, 140.5, 168.8], [-37.9, 92.6, -71.0], [-166.8, 75.7, 0.5], [-203.9, 147.4, 90.7], [-256.0, -45.2, -31.2], [-230.2, -101.0, -166.2], [-151.4, -194.2, -175.0], [-285.9, -46.6, -260.1], [21.8, -214.2, 26.1], [-24.6, -133.7, 176.8], [140.2, -190.2, 154.9], [338.2, -35.8, -28.8], [277.3, 95.1, -129.9], [228.6, -71.5, -162.3], [177.1, 235.8, 129.1], [218.6, 101.6, 235.9], [52.0, 160.0, 227.3], [-37.8, 46.7, -169.8], [-17.6, 199.3, -80.7], [-359.5, -13.3, -27.9], [-236.0, -124.1, 40.7]]}

Bonds of each atom but hydrogen, with their lengths:
C1: Si2 186.5, H12 109.0, H13 109.2, H14 109.1
Si2: C1 186.5, C3 186.3, C4 186.1, C5 190.9
C3: Si2 186.3, H15 109.1, H16 109.1, H17 109.1
C4: Si2 186.1, H18 109.1, H19 109.1, H20 109.0
C5: Si2 190.9, C6 148.4, H21 108.9, H22 109.0
C6: C5 148.4, O7 121.1, C8 153.6
O7: C6 121.1
C8: C6 153.6, N9 148.3, H23 108.4, H24 108.6
N9: C8 148.3, O10 122.4, O11 122.0
O10: N9 122.4
O11: N9 122.0

Double bonds: C6=O7, N9=O10

SMILES: C[Si](C)(C)CC(=O)C[N+](=O)[O-]